Bonds broken and formed (computed, gas phase, 298.15 K, bond dissociation enthalpies in kJ/mol, ±2 kJ/mol)

CCCC(C)S(C)(=O)=O + ClCl → CCCC(CCl)S(C)(=O)=O + Cl
Broken: C-H in CCCC(C)S(C)(=O)=O 420.6, Cl-Cl in ClCl 242.0
Formed: C-Cl in CCCC(CCl)S(C)(=O)=O 341.2, H-Cl in Cl 431.1
ΔH = 662.6 - 772.3 = -109.7 kJ/mol